## Calculated conformers (gas phase, atoms numbered as in the SMILES, hydrogens last, ±0.004 eV)

### C#CCc1ccc(C(C)C)s1

conformer  shape                               ΔE (eV)
1          C2-C3-C4-C5 130°; C6-C7-C8-C9 113°  0.000
2          C2-C3-C4-C5 134°; C6-C7-C8-C9 -79°  0.025

### O=C(CO[C@@H]1CO[C@@H]1NO)N[C@@]12CCSC[C@H]1CCCCCN2

conformer  shape                                                                                                                                                                                           ΔE (eV)
1          O1-C2-C3-O4 -5°; C2-C3-O4-C5 -123°; C3-O4-C5-C6 171°; O7-C8-N9-O10 -45°; C8-N9-O10-H31 -108°; N11 on C12 axial; N23 on C12 equatorial; C18 on C17 equatorial; hydrogen bond O10-H···O1 1.81 Å   0.000
2          O1-C2-C3-O4 161°; C2-C3-O4-C5 -78°; C3-O4-C5-C6 -103°; O7-C8-N9-O10 -176°; C8-N9-O10-H31 -127°; hydrogen bond N11-H···O10 2.29 Å                                                                0.046
3          O1-C2-C3-O4 74°; C2-C3-O4-C5 -108°; C3-O4-C5-C6 34°; O7-C8-N9-O10 94°; C8-N9-O10-H31 -114°; N11 on C12 axial; N23 on C12 equatorial; C18 on C17 equatorial                                      0.079
4          O1-C2-C3-O4 180°; C2-C3-O4-C5 -160°; C3-O4-C5-C6 -176°; O7-C8-N9-O10 89°; C8-N9-O10-H31 -109°; N11 on C12 axial; N23 on C12 equatorial; C18 on C17 equatorial; hydrogen bond N11-H···O4 2.06 Å  0.097
5          O1-C2-C3-O4 165°; C2-C3-O4-C5 -82°; C3-O4-C5-C6 -85°; O7-C8-N9-O10 93°; C8-N9-O10-H31 -113°; N11 on C12 axial; N23 on C12 equatorial; C18 on C17 equatorial; hydrogen bond N11-H···O4 2.13 Å    0.139

### O=C(CO[C@@H]1CO[C@@H]1NO)N[C@]12CCSC[C@@H]1CCCCCN2

conformer  shape                                                                                                                                                                                                                         ΔE (eV)
1          O1-C2-C3-O4 -27°; C2-C3-O4-C5 -66°; C3-O4-C5-C6 -155°; O7-C8-N9-O10 86°; C8-N9-O10-H31 -111°; N11 on C12 axial; N23 on C12 equatorial; C18 on C17 equatorial; hydrogen bond N9-H···O1 2.12 Å                                  0.000
2          O1-C2-C3-O4 -24°; C2-C3-O4-C5 72°; C3-O4-C5-C6 -109°; O7-C8-N9-O10 -42°; C8-N9-O10-H31 47°; N11 on C12 axial; N23 on C12 equatorial; C18 on C17 equatorial; hydrogen bond O10-H···O7 2.17 Å; hydrogen bond N23-H···O1 2.26 Å  0.140
3          O1-C2-C3-O4 36°; C2-C3-O4-C5 -143°; C3-O4-C5-C6 176°; O7-C8-N9-O10 67°; C8-N9-O10-H31 126°; N11 on C12 axial; N23 on C12 equatorial; C18 on C17 equatorial; hydrogen bond N23-H···O1 2.24 Å                                   0.214
4          O1-C2-C3-O4 -39°; C2-C3-O4-C5 -72°; C3-O4-C5-C6 -161°; O7-C8-N9-O10 92°; C8-N9-O10-H31 -113°; hydrogen bond N9-H···O1 2.02 Å                                                                                                  0.268
5          O1-C2-C3-O4 32°; C2-C3-O4-C5 -141°; C3-O4-C5-C6 176°; O7-C8-N9-O10 67°; C8-N9-O10-H31 125°; hydrogen bond N9-H···O1 2.30 Å; hydrogen bond N23-H···O1 2.28 Å                                                                   0.315